Electron affinities of radicals, calculated (gas phase, 298.15 K, from a machine-learned potential, ±2 kJ/mol)

| radical | anion | electron affinity (kJ/mol) |
| --- | --- | --- |
| O=C1[N]CC1c1ccc(Cl)cc1 | O=C1[N-]CC1c1ccc(Cl)cc1 | 300 |
| O=C1NC[C]1c1ccc(Cl)cc1 | O=C1NC[C-]1c1ccc(Cl)cc1 | 204 |
| [CH2]C(=O)c1ccc(CC#N)cc1 | [CH2-]C(=O)c1ccc(CC#N)cc1 | 219 |
| CC(=O)c1ccc([CH]C#N)cc1 | CC(=O)c1ccc([CH-]C#N)cc1 | 244 |
| CCc1cccc(S(=O)(=O)[N]CC(=O)OC)c1 | CCc1cccc(S(=O)(=O)[N-]CC(=O)OC)c1 | 327 |
| CCc1cccc(S(=O)(=O)N[CH]C(=O)OC)c1 | CCc1cccc(S(=O)(=O)N[CH-]C(=O)OC)c1 | 205 |